## Enthalpies of isomers of C8H5N3O2S (calculated, gas phase, 298.15 K, from a machine-learned potential, ±0.6 kcal/mol)

isomer	enthalpy above the lowest of these (kcal/mol)
O=C(Oc1cnsn1)c1cccnc1	0.0
O=C(Oc1ccccc1)c1nnsn1	16.7
O=C(Oc1cccnn1)c1cnsc1	21.1